Calculated positions (Å), displacements from the relaxed shape (Å), forces (eV/Å, ±0.009) and work on the way back, half of force times distance (eV), a distorted molecule. Atoms in the order of the SMILES, hydrogens last

## CS[C@@H]1C(=O)OC[C@@H]1N(C)C

Positions:
C1 0.72 2.20 2.51
S2 -0.02 1.70 0.94
C3 0.58 -0.01 0.88
C4 2.10 0.00 0.80
O5 2.88 0.09 1.70
O6 2.48 -0.09 -0.50
C7 1.33 -0.18 -1.35
C8 0.20 -0.66 -0.45
N9 -1.11 -0.31 -0.94
C10 -2.15 -0.79 -0.04
C11 -1.03 -0.94 -2.17
H12 1.81 2.18 2.46
H13 0.37 1.56 3.31
H14 0.38 3.22 2.69
H15 0.25 -0.55 1.77
H16 1.10 0.81 -1.75
H17 1.58 -0.86 -2.15
H18 0.29 -1.76 -0.32
H19 -2.13 -1.88 0.07
H20 -2.03 -0.33 0.94
H21 -3.12 -0.50 -0.43
H22 -0.60 -0.45 -2.97
H23 -2.32 -0.57 -2.61
H24 -1.26 -1.95 -2.29

Displacements:
C1 0.00 0.00 0.00
S2 0.00 0.00 0.00
C3 0.00 0.00 0.00
C4 0.00 0.00 0.00
O5 0.00 0.00 0.00
O6 0.00 0.00 0.00
C7 0.00 0.00 0.00
C8 0.00 0.00 0.00
N9 0.00 0.00 0.00
C10 0.00 0.00 0.00
C11 0.30 -0.08 0.10
H12 0.00 0.00 0.00
H13 0.00 0.00 0.00
H14 0.00 0.00 0.00
H15 0.00 0.00 0.00
H16 0.00 0.00 0.00
H17 0.00 0.00 0.00
H18 0.00 0.00 0.00
H19 0.00 0.00 0.00
H20 0.00 0.00 0.00
H21 0.00 0.00 0.00
H22 0.00 0.00 0.00
H23 0.00 0.00 0.00
H24 0.00 0.00 0.00

Forces:
C1 -0.01 0.04 0.02
S2 0.01 -0.02 -0.02
C3 0.21 -0.03 0.07
C4 0.02 0.04 0.09
O5 0.01 -0.01 -0.03
O6 -0.04 -0.01 0.01
C7 0.18 0.04 0.00
C8 0.60 0.47 1.60
N9 2.13 0.09 1.73
C10 -0.08 -0.22 -0.30
C11 -8.48 1.78 -2.89
H12 0.00 0.00 -0.01
H13 -0.01 -0.01 0.01
H14 0.01 -0.02 -0.01
H15 0.01 0.01 0.00
H16 -0.02 0.01 -0.01
H17 0.03 0.02 0.04
H18 -0.03 0.06 0.01
H19 0.00 0.04 -0.01
H20 0.08 0.03 -0.09
H21 0.00 0.00 -0.10
H22 1.78 0.76 -1.01
H23 2.92 -1.07 0.57
H24 0.69 -2.01 0.31

Work:
C1 0.00
S2 0.00
C3 0.00
C4 0.00
O5 0.00
O6 0.00
C7 0.00
C8 0.00
N9 0.00
C10 0.00
C11 1.49
H12 0.00
H13 0.00
H14 0.00
H15 0.00
H16 0.00
H17 0.00
H18 0.00
H19 0.00
H20 0.00
H21 0.00
H22 0.00
H23 0.00
H24 0.00

Sum of the work: 1.49 eV. Energy above the relaxed shape: 1.95 eV